Calculated positions (Å), a relaxed molecule. Atoms in no particular order

N1: at (-0.357, -0.873, 1.147)
H2: at (0.235, -3.603, 3.254)
C3: at (-0.534, 1.969, 0.602)
H4: at (-1.080, 1.584, 1.460)
H5: at (1.332, 1.790, -1.408)
N6: at (1.342, -2.546, 1.290)
H7: at (-0.203, 2.344, -2.066)
H8: at (-2.370, 1.368, -1.327)
H9: at (-1.054, 2.845, 0.216)
H10: at (-2.404, 0.095, -0.094)
C11: at (1.936, -1.982, 0.239)
C12: at (0.216, -1.946, 1.683)
C13: at (-1.844, 0.496, -0.935)
H14: at (2.851, -2.452, -0.097)
H15: at (1.948, -0.439, -1.252)
C16: at (0.327, 1.472, -1.685)
C17: at (0.251, -0.317, 0.091)
H18: at (0.458, 2.279, 0.936)
S19: at (-0.644, -2.615, 3.061)
C20: at (-0.435, 0.904, -0.493)
H21: at (0.402, 0.749, -2.499)
C22: at (1.433, -0.861, -0.405)
H23: at (-1.803, -0.261, -1.718)

SMILES: CC(C)(C)c1ccnc(S)n1